**Effects of one substituent, computed (gas phase, 298.15 K, ±0.5 kcal/mol)**

Bond dissociation enthalpy

substituent	molecule	product	bond dissociation enthalpy (kcal/mol)
amino	CC(=O)NNC(=O)NN	CC(=O)NNC(=O)[N]N + [H]	79.7
trifluoromethoxy	CC(=O)NNC(=O)NOC(F)(F)F	CC(=O)NNC(=O)[N]OC(F)(F)F + [H]	92.5
cyano	CC(=O)NNC(=O)NC#N	CC(=O)NNC(=O)[N]C#N + [H]	96.9
cyclobutyl	CC(=O)NNC(=O)NC1CCC1	CC(=O)NNC(=O)[N]C1CCC1 + [H]	100.8
trifluoromethyl	CC(=O)NNC(=O)NC(F)(F)F	CC(=O)NNC(=O)[N]C(F)(F)F + [H]	102.8
H	CC(=O)NNC(N)=O	CC(=O)NNC([NH])=O + [H]	106.7
trimethylsilyl	CC(=O)NNC(=O)N[Si](C)(C)C	CC(=O)NNC(=O)[N][Si](C)(C)C + [H]	110.2

substituent	molecule	product	bond dissociation enthalpy (kcal/mol)
acetyl	CC(=O)c1ccccc1N	CC(=O)c1cc[c]cc1N + [H]	112.3
methoxycarbonyl	COC(=O)c1ccccc1N	COC(=O)c1cc[c]cc1N + [H]	112.3
carboxy	Nc1ccccc1C(=O)O	Nc1c[c]ccc1C(=O)O + [H]	112.3
aminomethyl	NCc1ccccc1N	NCc1cc[c]cc1N + [H]	112.4
hydroxymethyl	Nc1ccccc1CO	Nc1c[c]ccc1CO + [H]	112.5
methylthio	CSc1ccccc1N	CSc1cc[c]cc1N + [H]	112.5
cyclopropyl	Nc1ccccc1C1CC1	Nc1c[c]ccc1C1CC1 + [H]	112.5
phenyl	Nc1ccccc1-c1ccccc1	Nc1c[c]ccc1-c1ccccc1 + [H]	112.6
ethyl	CCc1ccccc1N	CCc1cc[c]cc1N + [H]	112.6
methyl	Cc1ccccc1N	Cc1cc[c]cc1N + [H]	112.6
vinyl	C=Cc1ccccc1N	C=Cc1cc[c]cc1N + [H]	112.6
methylsulfonyl	CS(=O)(=O)c1ccccc1N	CS(=O)(=O)c1cc[c]cc1N + [H]	112.6
mercapto	Nc1ccccc1S	Nc1c[c]ccc1S + [H]	112.6
isopropyl	CC(C)c1ccccc1N	CC(C)c1cc[c]cc1N + [H]	112.7
trifluoromethyl	Nc1ccccc1C(F)(F)F	Nc1c[c]ccc1C(F)(F)F + [H]	112.7
dimethylamino	CN(C)c1ccccc1N	CN(C)c1cc[c]cc1N + [H]	112.8
acetamido	CC(=O)Nc1ccccc1N	CC(=O)Nc1cc[c]cc1N + [H]	112.9
nitro	Nc1ccccc1[N+](=O)[O-]	Nc1c[c]ccc1[N+](=O)[O-] + [H]	112.9
bromo	Nc1ccccc1Br	Nc1c[c]ccc1Br + [H]	113.0
fluoro	Nc1ccccc1F	Nc1c[c]ccc1F + [H]	113.2

Deprotonation enthalpy

substituent	molecule	product	deprotonation enthalpy (kcal/mol)
carboxy	NC(=O)C(N)C(=O)NCC(=O)O	NC(=O)C(N)C(=O)[N-]CC(=O)O	332.2
cyano	N#CCNC(=O)C(N)C(N)=O	N#CC[N-]C(=O)C(N)C(N)=O	334.2
nitro	NC(=O)C(N)C(=O)NC[N+](=O)[O-]	NC(=O)C(N)C(=O)[N-]C[N+](=O)[O-]	335.3
bromo	NC(=O)C(N)C(=O)NCBr	NC(=O)C(N)C(=O)[N-]CBr	337.0
carbamoyl	NC(=O)CNC(=O)C(N)C(N)=O	NC(=O)C[N-]C(=O)C(N)C(N)=O	337.1
chloro	NC(=O)C(N)C(=O)NCCl	NC(=O)C(N)C(=O)[N-]CCl	339.0
acetyl	CC(=O)CNC(=O)C(N)C(N)=O	CC(=O)C[N-]C(=O)C(N)C(N)=O	340.7
hydroxymethyl	NC(=O)C(N)C(=O)NCCO	NC(=O)C(N)C(=O)[N-]CCO	340.7
acetoxy	CC(=O)OCNC(=O)C(N)C(N)=O	CC(=O)OC[N-]C(=O)C(N)C(N)=O	341.3
acetamido	CC(=O)NCNC(=O)C(N)C(N)=O	CC(=O)NC[N-]C(=O)C(N)C(N)=O	342.0
hydroxy	NC(=O)C(N)C(=O)NCO	NC(=O)C(N)C(=O)[N-]CO	344.2
phenoxy	NC(=O)C(N)C(=O)NCOc1ccccc1	NC(=O)C(N)C(=O)[N-]COc1ccccc1	344.6
methoxy	COCNC(=O)C(N)C(N)=O	COC[N-]C(=O)C(N)C(N)=O	345.2
aminomethyl	NCCNC(=O)C(N)C(N)=O	NCC[N-]C(=O)C(N)C(N)=O	345.3
dimethylamino	CN(C)CNC(=O)C(N)C(N)=O	CN(C)C[N-]C(=O)C(N)C(N)=O	346.6
amino	NCNC(=O)C(N)C(N)=O	NC[N-]C(=O)C(N)C(N)=O	346.8
methylthio	CSCNC(=O)C(N)C(N)=O	CSC[N-]C(=O)C(N)C(N)=O	347.2
cyclopropyl	NC(=O)C(N)C(=O)NCC1CC1	NC(=O)C(N)C(=O)[N-]CC1CC1	347.3
ethyl	CCCNC(=O)C(N)C(N)=O	CCC[N-]C(=O)C(N)C(N)=O	348.3
H	CNC(=O)C(N)C(N)=O	C[N-]C(=O)C(N)C(N)=O	349.1